Computed molecules in contact (isolated molecules, best geometry found, against the relaxed molecules far apart, machine-learned potential, ±0.004 eV)

| pair | energy gained on contact (eV) |
| --- | --- |
| NC(N)=O (urea) with N#N (nitrogen) | 0.072 |
| CC(=N)OCCl with C#C (acetylene) | 0.167 |
| C[C@@H](S)C(=O)O with Fc1ccccc1 (fluorobenzene) | 0.201 |
| COC(=O)[P@@H]C with c1cc[nH]c1 (pyrrole) | 0.296 |
| O/C=C/CBr with c1cc[nH]c1 (pyrrole) | 0.392 |
| COC[C@@H]1CS1 with CC(=O)O (acetic acid) | 0.418 |
| O (water) with O=c1cc[nH]c(=O)[nH]1 (uracil) | 0.475 |
| O=c1cc[nH]c(=O)[nH]1 (uracil) with NC(N)=O (urea) | 0.755 |

10
NC(N)=O and N#N, energy gained on contact 0.072 eV
N -0.336 -0.912 0.229
C 0.632 0.059 0.087
N 1.923 -0.411 0.224
O 0.375 1.223 -0.138
H -1.243 -0.617 -0.089
H -0.085 -1.853 -0.018
H 2.597 0.324 0.341
H 2.061 -1.207 0.821
N -3.103 2.224 -0.785
N -2.822 1.170 -0.672

16
CC(=N)OCCl and C#C, energy gained on contact 0.167 eV
C 2.580 1.193 0.319
C 1.221 0.616 0.083
N 0.911 -0.519 -0.394
O 0.266 1.489 0.461
C -1.062 1.036 0.271
Cl -2.126 2.359 0.737
H 2.714 1.388 1.381
H 2.673 2.141 -0.206
H 3.351 0.509 -0.023
H 1.750 -1.039 -0.626
H -1.274 0.181 0.904
H -1.240 0.796 -0.772
C -2.982 -2.804 -0.500
C -1.902 -2.277 -0.574
H -3.933 -3.272 -0.435
H -0.948 -1.796 -0.625

24
C[C@@H](S)C(=O)O and Fc1ccccc1, energy gained on contact 0.201 eV
C -1.446 1.988 -2.815
C -1.996 1.220 -1.628
S -3.504 0.283 -2.035
C -0.983 0.243 -1.080
O -0.219 -0.392 -1.762
O -1.040 0.154 0.255
H -0.574 2.571 -2.517
H -2.205 2.658 -3.209
H -1.140 1.296 -3.596
H -2.306 1.888 -0.826
H -2.930 -0.458 -2.991
H -0.386 -0.508 0.530
F 2.183 1.411 2.992
C 1.876 0.246 2.401
C 2.388 -0.017 1.143
C 2.060 -1.222 0.533
C 1.237 -2.139 1.183
C 0.737 -1.846 2.449
C 1.053 -0.642 3.071
H 3.017 0.715 0.658
H 2.428 -1.436 -0.460
H 0.982 -3.071 0.701
H 0.094 -2.553 2.954
H 0.674 -0.387 4.049